**Geometry, computed (isolated molecules, Å, at the energy minimum)**

C#CC[C@@H]1CCC=C1B(O)O, C8H11BO2

Rotational constants (GHz): 1.483, 0.855, 0.736

22
C#CC[C@@H]1CCC=C1B(O)O
O 2.48 -1.50 -0.69
H 2.28 1.28 -2.17
O 2.65 0.41 -2.01
C 0.18 -0.41 0.98
H 0.10 -2.33 -0.01
C -0.89 1.78 0.59
C -1.68 -1.31 -0.44
B 2.03 -0.25 -0.99
C -0.73 0.66 1.63
H -3.37 -0.78 -1.86
C 0.25 1.51 -0.36
H 0.51 2.21 -1.14
H -1.84 1.71 0.06
H -0.24 1.05 2.52
H 3.21 -1.76 -1.25
C -2.58 -1.02 -1.19
C 0.85 0.33 -0.16
H 0.92 -0.78 1.69
H -1.01 -2.17 1.34
C -0.60 -1.65 0.48
H -1.69 0.24 1.94
H -0.83 2.77 1.03

C=C[C@@H](OC/C=C\C(C)=O)C(C)(C)C, C12H20O2

Rotational constants (GHz): 1.377, 0.289, 0.261

34
C=C[C@@H](OC/C=C\C(C)=O)C(C)(C)C
C -1.61 -0.34 -1.93
C 0.21 -0.20 2.40
H -3.71 0.14 -2.04
H -2.22 -0.61 -3.98
H -2.97 0.53 -0.48
H 3.05 -1.25 5.12
H 1.49 2.89 -2.25
C 3.27 -0.29 4.64
C -2.81 0.53 -1.56
H 4.33 -0.21 4.44
O -0.59 -0.03 0.21
C 1.22 1.86 -2.06
C -1.35 -0.25 -3.43
C 0.07 1.54 -1.48
O 3.06 -0.00 2.28
H 1.29 -0.79 0.65
H -1.04 -2.42 -1.78
C 2.50 -0.17 3.35
H -2.12 -1.88 -0.50
C -1.90 -1.79 -1.56
H -1.15 0.77 -3.75
C 1.03 -0.28 3.46
C -0.34 0.12 -1.18
H -0.62 2.31 -1.17
H 2.96 0.49 5.33
H -2.68 1.56 -1.90
H -2.75 -2.16 -2.13
H 0.61 -0.42 4.44
H -0.86 -0.29 2.56
H 1.14 0.94 0.85
C 0.60 -0.00 0.98
H 1.93 1.10 -2.36
H -0.49 -0.86 -3.72
H 0.48 -0.55 -1.47

FC(F)CC=C=COc1ccccc1, C11H10F2O

Rotational constants (GHz): 0.880, 0.527, 0.405

24
FC(F)CC=C=COc1ccccc1
C -0.19 -0.06 -2.46
C 1.46 -1.83 0.76
H 0.23 -3.58 0.60
F 0.58 -0.31 -3.56
H 2.44 0.07 1.06
H 2.32 -2.29 0.29
H -1.59 -0.16 2.45
C 0.43 0.07 1.79
H -1.73 -2.52 1.68
C -0.81 -1.96 1.54
O 0.52 1.38 2.23
F -1.44 -0.52 -2.74
H 0.22 3.32 1.69
H -0.65 1.91 -3.07
C -0.52 2.03 0.19
C 1.54 -0.51 1.19
C 0.05 2.32 1.33
C -1.05 1.71 -0.96
C -0.75 -0.64 1.98
C 0.29 -2.56 0.93
H -2.12 1.57 -1.04
C -0.23 1.43 -2.19
H 0.79 1.77 -2.05
H 0.21 -0.64 -1.63

C=C[C@@H]1C(=O)N[C@@H]1C(F)(F)F, C6H6F3NO

Rotational constants (GHz): 1.520, 0.970, 0.694

17
C=C[C@@H]1C(=O)N[C@@H]1C(F)(F)F
H -2.85 0.55 -0.28
C 1.30 0.27 0.69
H 0.98 -0.24 1.59
H -0.85 -0.43 -1.88
F 0.16 -2.42 -0.59
C -0.84 -0.31 -0.79
F -1.99 -2.33 -0.59
H 2.93 1.04 -0.40
C -0.97 1.49 0.29
F -0.90 -1.68 1.14
C -0.88 -1.69 -0.19
H 3.34 0.23 1.22
N -1.85 0.58 -0.26
O -1.11 2.49 0.92
C 2.59 0.53 0.49
H 0.69 1.23 -1.11
C 0.24 0.69 -0.27

C=C[C@@H]1C(=O)N[C@H]1C(F)(F)F, C6H6F3NO

Rotational constants (GHz): 1.582, 0.849, 0.644

17
C=C[C@@H]1C(=O)N[C@H]1C(F)(F)F
C -0.20 0.51 0.02
H -1.53 -1.75 -1.64
C -1.46 0.28 -0.85
H 0.49 1.23 -0.43
H 0.15 -1.65 0.52
H -0.14 2.04 3.13
C 0.08 1.85 2.10
H 0.75 2.54 1.59
O -2.42 0.93 -1.15
C -0.45 0.81 1.46
H -1.12 0.14 1.98
F 1.43 -2.42 -1.64
F 2.47 -1.03 -0.36
N -1.08 -1.01 -1.13
F 1.50 -0.33 -2.15
C 0.13 -0.97 -0.33
C 1.40 -1.18 -1.13